Calculated geometry (gas phase, Å, at the energy minimum):

23
C6H14N2O
H 3.035 -2.749 -0.527
H 0.677 -0.589 1.496
H 1.201 -1.829 -1.904
N -2.442 0.273 1.362
H -2.346 2.383 0.996
C 0.959 -0.149 -0.594
H 1.597 0.531 -1.168
O 0.119 1.352 1.013
H -1.126 -0.699 -0.579
H 1.997 0.559 1.211
C -2.219 1.420 0.489
H -2.933 1.384 -0.336
H -0.633 2.280 -0.656
H -3.384 0.285 1.727
C -0.813 1.368 -0.078
H 0.758 -2.240 -0.250
H -1.816 0.348 2.154
C 1.385 -1.579 -0.852
H -0.689 0.304 -1.977
C -0.505 0.132 -0.918
H 3.394 -1.255 -1.044
C 1.012 0.248 0.873
N 2.774 -1.777 -0.437
SMILES: NC[C@@H]1CO[C@H](CN)C1

20
C5H12N2O
C -0.048 0.404 0.157
O 0.681 -1.224 -1.383
H 0.042 -2.859 -0.341
H -1.257 1.531 1.521
N 1.757 -2.168 0.540
H 2.356 -2.709 -0.070
H -2.048 1.119 0.003
H -0.202 -1.102 1.767
C -0.383 -0.982 0.702
N -0.740 2.718 -0.197
H 0.907 0.740 0.575
H 0.093 3.096 0.237
H -1.432 -1.203 0.497
C -1.104 1.452 0.438
H -1.470 3.405 -0.063
H 2.243 -1.300 0.728
C 0.132 0.092 -1.321
H 0.803 0.775 -1.836
H -0.839 0.115 -1.827
C 0.510 -1.899 -0.127
SMILES: NC[C@@H]1CO[C@@H](N)C1

23
C5H11NO5S
H -1.630 1.433 -0.204
C 0.172 0.653 0.697
N -2.212 -1.188 0.061
C -1.906 -0.891 -1.336
H -0.361 0.608 1.640
O 1.299 1.547 0.851
O 0.636 -0.644 0.401
H -3.103 -1.657 0.134
H 2.369 -0.661 1.242
H -1.800 -1.783 -1.965
S 2.271 1.236 2.064
H -0.117 2.000 -0.938
O 3.044 -0.015 1.524
H -1.515 -1.799 0.464
H -2.739 -0.312 -1.737
O 1.482 0.856 3.179
H 1.517 -0.365 -1.462
H 0.592 -1.869 -1.236
C 0.613 -0.801 -1.030
H -0.540 0.269 -2.502
C -0.627 1.143 -0.504
C -0.637 -0.053 -1.466
O 3.194 2.294 2.123
SMILES: NC[C@@H]1CO[C@@H](OS(=O)(=O)O)C1

23
C5H11NO5S
O 0.048 -0.987 1.373
H 1.907 -1.582 0.858
N -2.348 1.121 -1.437
H 1.134 -0.934 -1.689
H -1.966 -1.134 1.064
H 0.553 0.404 2.609
H -1.603 -1.420 -1.245
C 1.111 -0.953 0.473
O 1.038 1.250 2.561
S 2.291 1.007 1.654
O 3.108 0.005 2.237
C -0.882 -0.721 -0.821
C -1.146 -0.536 0.681
C 0.531 -1.320 -0.870
H -0.303 1.318 -1.125
H -0.676 0.448 -2.610
H -2.401 2.075 -1.765
O 1.625 0.400 0.350
H 0.498 -2.406 -0.939
O 2.792 2.272 1.296
C -0.992 0.599 -1.571
H -1.327 0.512 0.915
H -2.993 0.581 -2.000
SMILES: NC[C@@H]1CO[C@H](OS(=O)(=O)O)C1

19
C5H11NOS
H 1.630 -0.170 -3.231
H -0.965 -1.533 1.513
C 1.334 -0.394 0.453
H -0.581 2.211 -0.136
C -0.049 0.236 0.711
C 1.761 0.205 -0.888
C -1.173 -0.784 0.740
S 1.291 -0.973 -2.216
H -0.035 0.770 1.663
O 1.097 1.433 -0.982
H -3.221 -0.750 0.802
H 2.825 0.403 -0.971
H 2.050 -0.102 1.219
H -0.875 0.830 -1.207
N -2.453 -0.102 0.914
C -0.212 1.238 -0.442
H -1.195 -1.305 -0.220
H -2.525 0.274 1.850
H 1.295 -1.483 0.427
SMILES: NC[C@@H]1CO[C@H](S)C1

28
C11H15NO
H -0.970 -0.684 0.715
H 2.035 2.402 0.213
O 0.855 -1.148 -1.393
C -0.570 1.232 -1.600
N -1.523 -3.153 1.645
C 1.166 -0.556 0.854
C 1.110 2.408 -0.352
H 0.577 -2.991 -0.499
C -0.118 -1.371 0.756
H -1.641 -3.849 2.369
C 0.056 -2.035 -0.604
H -0.944 0.309 -2.020
H -2.160 2.436 -2.390
C 0.609 1.210 -0.864
H -2.344 -2.562 1.678
C -1.246 2.431 -1.813
C 0.440 3.605 -0.565
H -1.266 4.550 -1.466
H 0.843 4.527 -0.168
H 0.531 -3.036 1.919
H -0.340 -1.812 2.841
C 1.347 -0.082 -0.589
C -0.322 -2.354 1.888
H -0.886 -2.214 -1.120
H 1.996 -1.208 1.135
H 2.401 0.057 -0.835
H 1.110 0.268 1.562
C -0.745 3.619 -1.296
SMILES: NC[C@@H]1CO[C@@H](c2ccccc2)C1